**Computed reaction enthalpies from bond strengths (gas phase, 298.15 K, bond dissociation enthalpies in kJ/mol, machine-learned potential, ±2 kJ/mol)**

C=CCCC#CCF + methane, C -> C=CCCC#CC + fluoromethane, CF
Broken: C-C in C=CCCC#CCF 514.8, C-H in methane, C 438.0
Formed: C-C in C=CCCC#CC 523.8, C-H in fluoromethane, CF 422.7
ΔH = 952.8 - 946.5 = 6.3 kJ/mol